A distorted molecule: calculated forces (hartree/bohr, ±0.00018) and positions (bohr); atoms in the order of the SMILES, hydrogens last

**C[C@@H](O)[C@H](O)[C@H]1CO1**

Energy above the relaxed shape: 0.1530 hartree

Forces:
C1 0.0363 -0.0478 -0.1155
C2 -0.0774 -0.0729 -0.0248
O3 0.0182 0.0414 0.0366
C4 0.0037 0.2029 -0.0199
O5 0.0308 -0.2753 -0.0432
C6 -0.0267 0.0330 0.1407
C7 -0.0123 -0.0411 -0.0966
O8 0.0113 0.0114 -0.0023
H9 -0.0209 0.0040 -0.0248
H10 0.0472 0.0337 0.0078
H11 -0.0500 0.0338 0.1307
H12 0.0048 0.0207 0.0116
H13 0.0078 -0.0348 -0.0123
H14 0.0573 0.0199 0.0049
H15 -0.0425 0.0703 -0.0320
H16 0.0034 -0.0591 -0.0421
H17 0.0354 0.0466 0.0403
H18 -0.0266 0.0132 0.0409

Positions:
C1 -0.802 3.570 -1.561
C2 -0.463 0.850 -1.969
O3 -0.173 0.181 -4.706
C4 1.309 -0.671 -0.205
O5 1.385 -2.871 -0.818
C6 0.684 -0.211 2.328
C7 -0.919 -2.079 3.793
O8 1.697 -2.278 3.956
H9 -2.035 4.247 -2.961
H10 0.865 4.401 -2.076
H11 -1.670 3.919 -0.043
H12 -2.280 -0.252 -1.711
H13 0.174 -1.527 -4.422
H14 2.890 0.368 -0.745
H15 2.488 -4.255 0.225
H16 0.789 1.865 3.450
H17 -2.071 -3.732 2.524
H18 -1.778 -1.451 5.399

Bond to hydrogen, length, relaxed length, force on H away from its neighbour:
C1–H9 1.985 2.055 0.0318
C1–H10 1.933 2.059 0.0531
C1–H11 1.783 2.058 0.1422
C2–H12 2.141 2.072 -0.0133
O3–H13 1.766 1.817 0.0332
C4–H14 1.967 2.072 0.0552
O5–H15 2.054 1.819 -0.0864
C6–H16 2.362 2.048 -0.0718
C7–H17 2.381 2.043 -0.0710
C7–H18 1.927 2.043 0.0503